Geometry and vibrations, calculated (gas phase, Å, at the energy minimum)

CCOc1nnccc1N[C@]12CCCCC[C@H]1CCO2, C15H23N3O2

Harmonic vibrations (cm^-1): 13, 31, 54, 74, 81, 105, 144, 149, 167, 191, 223, 253, 264, 285, 301, 303, 324, 340, 353, 398, 407, 442, 481, 496, 509, 542, 591, 607, 618, 632, 649, 687, 747, 782, 817, 818, 825, 843, 863, 874, 877, 897, 906, 943, 946, 966, 975, 986, 1008, 1025, 1041, 1060, 1072, 1079, 1086, 1096, 1119, 1124, 1135, 1150, 1152, 1187, 1202, 1211, 1234, 1242, 1250, 1261, 1270, 1280, 1297, 1301, 1308, 1322, 1344, 1368, 1374, 1382, 1384, 1389, 1394, 1399, 1403, 1408, 1422, 1444, 1468, 1484, 1489, 1491, 1494, 1495, 1502, 1507, 1507, 1521, 1524, 1530, 1619, 1636, 3010, 3017, 3021, 3025, 3033, 3036, 3048, 3055, 3056, 3065, 3066, 3067, 3070, 3078, 3103, 3107, 3116, 3130, 3131, 3135, 3187, 3232, 3610
Zero-point energy: 10.208 eV
Entropy at 298.15 K (vibrations below 60 cm^-1 counted as 60): 571.4 J/(mol K)
Rotational constants (GHz): 0.467, 0.247, 0.209

43
C15H23N3O2
C 0.3165 1.9344 -0.5306
N -2.5184 -1.4285 -3.5287
H 0.5116 -4.6218 0.3670
H -2.5467 1.2748 -1.5070
H -0.9781 -4.4021 -1.6457
H 1.2476 2.8672 1.9815
C 2.6358 1.2742 1.5098
C 0.1064 1.0369 1.9340
H -3.0272 2.2049 2.1728
C -2.2541 1.4867 1.9148
H -0.1351 -0.9035 0.3500
H -3.4772 0.3542 -3.6381
O -1.7091 1.8754 0.6583
H 3.7433 1.3459 -0.3209
H 2.6262 0.1798 1.5478
C -2.7897 -0.2315 -3.0430
C -0.4938 1.1605 0.5027
C 1.6738 1.3264 -0.8766
H -0.2985 1.9919 -1.4285
O -0.2936 -2.5590 -1.0214
C 0.9333 -4.5392 -0.6331
C 1.3902 1.8083 2.2160
H 0.3118 -0.0191 2.1252
H -1.1759 0.8616 3.7130
H -0.8607 2.5169 3.1809
C -1.1465 -1.7740 -1.7161
H 1.8663 -3.9816 -0.5727
H 1.5932 0.2358 -0.9147
N -0.7941 -0.1999 0.0600
C -1.0509 1.4987 2.8395
H 0.3666 -3.7520 -2.5721
H -2.6939 0.4888 1.8390
H 3.5179 1.5903 2.0696
H 1.5500 1.7587 3.2958
C -2.2649 0.2943 -1.8554
H 2.8857 2.8252 0.0544
C -0.0363 -3.8613 -1.5665
H 1.9425 1.6400 -1.8862
C 2.7993 1.7344 0.0664
N -1.6706 -2.2118 -2.8302
H 0.4355 2.9582 -0.1734
H 1.1543 -5.5412 -0.9974
C -1.3925 -0.4977 -1.1401

CCOc1nnccc1N[C@]12CCCCC[C@@H]1CCO2, C15H23N3O2

Harmonic vibrations (cm^-1): 24, 36, 65, 79, 80, 103, 116, 121, 152, 172, 193, 221, 257, 267, 283, 309, 319, 345, 366, 385, 424, 474, 483, 488, 507, 549, 567, 618, 636, 657, 661, 699, 767, 782, 791, 805, 817, 825, 844, 872, 875, 886, 922, 941, 950, 961, 975, 981, 1008, 1039, 1055, 1067, 1078, 1081, 1089, 1097, 1112, 1119, 1128, 1150, 1170, 1187, 1198, 1228, 1238, 1244, 1258, 1270, 1273, 1282, 1290, 1301, 1313, 1322, 1341, 1368, 1379, 1381, 1384, 1387, 1392, 1397, 1399, 1410, 1422, 1444, 1468, 1487, 1493, 1495, 1498, 1500, 1506, 1506, 1514, 1527, 1530, 1532, 1621, 1638, 3016, 3020, 3024, 3029, 3046, 3048, 3048, 3052, 3063, 3066, 3067, 3073, 3074, 3080, 3098, 3107, 3109, 3127, 3131, 3135, 3188, 3229, 3615
Zero-point energy: 10.211 eV
Entropy at 298.15 K (vibrations below 60 cm^-1 counted as 60): 576.8 J/(mol K)
Rotational constants (GHz): 0.447, 0.288, 0.228

43
C15H23N3O2
C -0.5862 -0.6466 2.3838
H 0.0825 -2.6164 1.8656
H -0.1200 0.3309 2.5337
C 1.8414 -1.4565 2.3035
C -1.7705 -1.6685 -0.5882
H -0.7690 -1.0354 3.3872
C 0.5229 1.7127 -1.7337
O 1.9057 -2.0871 0.0200
C 1.0004 0.4211 -1.3835
C -0.6864 3.6445 -1.0834
C 0.4209 -1.5882 1.7270
C -2.4181 -1.6160 0.7975
C 1.7035 -0.2213 -2.3792
C 2.7600 -1.6988 1.0976
H -1.8936 0.4365 1.0305
C -1.9339 -0.4532 1.6659
H 2.1294 -1.2000 -2.2232
H -1.8254 5.1281 -0.0513
H 0.1413 0.5681 0.4026
H -1.7935 -0.6647 -1.0234
H -3.4945 -1.5032 0.6581
C -0.3492 -2.2134 -0.6371
H 3.4715 -2.5072 1.2439
C 0.6570 -1.4548 0.2163
C 1.8629 0.4564 -3.5950
H 3.3017 -0.7912 0.8267
H -2.2767 -2.5691 1.3159
H 2.4094 -0.0056 -4.4059
N 0.7033 2.2955 -2.8890
H 2.0147 -2.1759 3.1009
N 0.7585 -0.0386 -0.1117
H -0.3330 -3.2507 -0.2979
C -1.4152 4.1380 0.1400
H 0.1433 4.2933 -1.3589
N 1.3932 1.6614 -3.8602
H -2.2351 3.4697 0.3976
H -0.7393 4.2035 0.9906
H -2.3815 -2.2950 -1.2400
H 0.0021 -2.2132 -1.6696
H -1.3420 3.5615 -1.9491
O -0.1735 2.3436 -0.7616
H 1.9977 -0.4591 2.7121
H -2.6865 -0.2352 2.4248

CCOc1nnccc1NCSc1cccnc1NN, C12H16N6OS

Harmonic vibrations (cm^-1): 22, 52, 63, 67, 83, 85, 110, 136, 141, 164, 190, 198, 240, 242, 256, 287, 300, 321, 337, 342, 398, 426, 472, 492, 497, 510, 521, 561, 574, 620, 630, 639, 668, 694, 739, 777, 782, 792, 798, 817, 844, 859, 869, 946, 959, 963, 972, 986, 1009, 1055, 1064, 1075, 1088, 1106, 1138, 1144, 1157, 1186, 1191, 1243, 1266, 1274, 1277, 1282, 1301, 1305, 1350, 1378, 1387, 1388, 1419, 1423, 1445, 1477, 1486, 1489, 1495, 1504, 1524, 1533, 1539, 1601, 1620, 1631, 1651, 1704, 3049, 3066, 3079, 3111, 3131, 3138, 3142, 3169, 3184, 3189, 3210, 3219, 3444, 3530, 3579, 3624
Zero-point energy: 7.843 eV
Entropy at 298.15 K (vibrations below 60 cm^-1 counted as 60): 588.9 J/(mol K)
Rotational constants (GHz): 0.418, 0.335, 0.258

36
C12H16N6OS
H 2.6608 -2.2343 0.7198
N -1.7702 -1.2808 -0.0952
H 3.1533 -1.0542 2.8766
H 1.6006 -0.2159 2.7718
H -1.3349 -1.0365 0.7820
H -0.4182 1.3941 -2.1122
C 0.4736 2.3792 1.9767
H -2.8763 2.0656 1.7876
H -3.5462 -1.0241 -1.1661
C -2.9654 -0.5512 -0.3766
S -2.7137 1.1919 -0.9555
H 1.2821 2.6444 2.6468
O 0.7659 -1.4215 0.6072
N 0.2817 1.3638 -1.3916
C -0.8366 2.4024 2.4191
C 2.1400 -1.3262 1.0175
C 2.1305 -1.1304 2.5109
C -1.4905 1.6934 0.2152
H 2.5987 -0.4832 0.5022
C 0.5315 -1.5876 -0.7066
H 1.6485 -1.9701 3.0080
H -0.1196 -1.9794 -4.3290
H 2.0333 2.2206 -1.2013
H -3.5668 -0.5213 0.5271
N 1.5251 -1.7483 -1.5406
C 0.0198 -1.8596 -3.2635
H -2.0816 -1.6006 -2.8333
N 0.8444 2.0491 0.7349
C -1.0851 -1.6626 -2.4216
C -0.1107 1.7099 -0.1367
H -1.0748 2.6872 3.4322
N 1.2751 -1.8938 -2.8612
N 1.5998 1.5611 -1.8391
C -0.8366 -1.5178 -1.0800
C -1.8320 2.0565 1.5043
H 2.0946 0.6802 -1.7295

CCOc1nnccc1Oc1ccnnc1NN, C10H12N6O2

Harmonic vibrations (cm^-1): 6, 28, 59, 70, 107, 122, 129, 158, 168, 188, 200, 257, 283, 300, 313, 337, 359, 432, 460, 494, 537, 549, 588, 594, 615, 635, 647, 683, 777, 778, 803, 818, 827, 854, 865, 882, 912, 954, 956, 972, 1003, 1053, 1066, 1071, 1121, 1134, 1151, 1185, 1186, 1246, 1248, 1263, 1274, 1302, 1320, 1339, 1366, 1389, 1420, 1423, 1428, 1465, 1494, 1495, 1507, 1519, 1530, 1592, 1604, 1649, 1655, 1712, 3051, 3069, 3112, 3135, 3140, 3195, 3200, 3209, 3218, 3461, 3541, 3620
Zero-point energy: 6.316 eV
Entropy at 298.15 K (vibrations below 60 cm^-1 counted as 60): 539.3 J/(mol K)
Rotational constants (GHz): 0.649, 0.307, 0.276

30
C10H12N6O2
H 2.2229 3.1857 0.6327
H -0.2962 1.9100 -1.6324
N 2.1946 -1.7973 -0.8411
N 0.6881 -1.6698 -2.6007
H -2.3223 -1.9308 0.0918
C 0.8437 1.5640 0.7548
N -0.6330 3.1733 2.4354
N 2.3006 -3.1916 -1.0281
N -1.0673 1.9334 2.1560
H -1.2535 0.7204 -3.6375
C -0.5283 0.2359 -2.9998
C 1.2983 2.8147 1.0495
C 0.5053 3.5883 1.9124
O 1.5601 0.6981 -0.0284
C -2.2726 -1.9074 1.1787
H -2.8007 0.1892 1.3491
O -0.7694 -0.0906 1.0994
H 0.8002 4.5912 2.1856
H 1.3929 -3.5340 -1.3300
C 0.9190 0.2166 -1.1443
C -0.3646 1.1529 1.3633
H -1.4778 -2.5753 1.5048
H 2.2913 -1.5226 0.1215
N -0.2098 -0.9977 -3.3386
H -1.9544 -0.4492 2.7551
C 0.0093 0.9052 -1.8871
C -2.0262 -0.5052 1.6702
H 2.9145 -3.3386 -1.8197
H -3.2170 -2.2738 1.5771
C 1.2522 -1.0951 -1.5496